**Computed conformers (isolated molecules, atoms numbered as in the SMILES, hydrogens last, ±0.4 kJ/mol)**

Fc1ccc([C@@H]2C=C(OC(F)(F)F)C2)cc1

conformer  shape                                                      energy above the lowest (kJ/mol)
1          C4-C5-C6-C7 37°; C7-C8-O9-C10 3°; C8-O9-C10-F11 -179°      0.0
2          C4-C5-C6-C7 -145°; C7-C8-O9-C10 162°; C8-O9-C10-F11 -178°  2.7

COCOCOCCl

conformer  shape                                                                                      energy above the lowest (kJ/mol)
1          C1-O2-C3-O4 68°; O2-C3-O4-C5 71°; C3-O4-C5-O6 75°; O4-C5-O6-C7 65°; C5-O6-C7-Cl8 73°       0.0
2          C1-O2-C3-O4 -63°; O2-C3-O4-C5 -70°; C3-O4-C5-O6 90°; O4-C5-O6-C7 -106°; C5-O6-C7-Cl8 -74°  8.7
3          C1-O2-C3-O4 67°; O2-C3-O4-C5 65°; C3-O4-C5-O6 69°; O4-C5-O6-C7 -158°; C5-O6-C7-Cl8 -70°    9.5
4          C1-O2-C3-O4 -67°; O2-C3-O4-C5 -61°; C3-O4-C5-O6 -66°; O4-C5-O6-C7 142°; C5-O6-C7-Cl8 71°   9.7
5          C1-O2-C3-O4 -174°; O2-C3-O4-C5 70°; C3-O4-C5-O6 73°; O4-C5-O6-C7 65°; C5-O6-C7-Cl8 73°     11.1